Proton affinity by substituent (calculated, gas phase, 298.15 K, ±2 kJ/mol)

substituent: molecule | product | proton affinity (kJ/mol)
- chloro: NC(=O)c1cnc(Cl)cn1 | NC(=O)c1c[nH+]c(Cl)cn1 | 850
- hydroxymethyl: NC(=O)c1cnc(CO)cn1 | NC(=O)c1c[nH+]c(CO)cn1 | 903
- acetyl: CC(=O)c1cnc(C(N)=O)cn1 | CC(=O)c1cnc(C(N)=O)c[nH+]1 | 879
- tert-butyl: CC(C)(C)c1cnc(C(N)=O)cn1 | CC(C)(C)c1cnc(C(N)=O)c[nH+]1 | 908
- phenyl: NC(=O)c1cnc(-c2ccccc2)cn1 | NC(=O)c1c[nH+]c(-c2ccccc2)cn1 | 907
- aminomethyl: NCc1cnc(C(N)=O)cn1 | NCc1cnc(C(N)=O)c[nH+]1 | 927
- carboxy: NC(=O)c1cnc(C(=O)O)cn1 | NC(=O)c1c[nH+]c(C(=O)O)cn1 | 867
- H: NC(=O)c1cnccn1 | NC(=O)c1c[nH+]ccn1 | 874
- methylsulfonyl: CS(=O)(=O)c1cnc(C(N)=O)cn1 | CS(=O)(=O)c1cnc(C(N)=O)c[nH+]1 | 852
- dimethylamino: CN(C)c1cnc(C(N)=O)cn1 | CN(C)c1cnc(C(N)=O)c[nH+]1 | 924
- nitro: NC(=O)c1cnc([N+](=O)[O-])cn1 | NC(=O)c1c[nH+]c([N+](=O)[O-])cn1 | 822
- cyano: N#Cc1cnc(C(N)=O)cn1 | N#Cc1cnc(C(N)=O)c[nH+]1 | 821